## Isomers of C12H11FS (calculated, isolated molecules, 298.15 K, ±3 kJ/mol)

isomer: relative enthalpy (kJ/mol)
Fc1ccc([C@@H]2C=C[C@@H](S)C=C2)cc1: 58.4
FC[C@H](c1ccccc1)c1cccs1: 2.8
FCc1cccc(Cc2cccs2)c1: 0.0